**Heats of reaction, computed (isolated molecules, 298.15 K, machine-learned potential, ±0.6 kcal/mol)**

| reaction | ΔH (kcal/mol) | Gibbs energy of reaction (kcal/mol) |
| --- | --- | --- |
| COC1(F)CCNC(Cl)C1 + Cl → COC1(F)CCNCC1 + ClCl | 33.6 | 33.1 |
| COC1(F)CCNCC1Cl + Cl → COC1(F)CCNCC1 + ClCl | 29.7 | 28.9 |
| FC1(OCCl)CCOC1 + Cl → COC1(F)CCOC1 + ClCl | 30.0 | 29.3 |
| COC1(F)COC(Cl)C1 + Cl → COC1(F)CCOC1 + ClCl | 33.2 | 32.4 |